Computed electron affinities of radicals (gas phase, 298.15 K, from a machine-learned potential, ±0.6 kcal/mol):

radical: anion, electron affinity (kcal/mol)
[CH2]S(=O)(=O)c1ccc2c(C#N)c[nH]c2c1: [CH2-]S(=O)(=O)c1ccc2c(C#N)c[nH]c2c1, 59.5
CS(=O)(=O)c1ccc2c(c1)[N]C=C2C#N: CS(=O)(=O)c1ccc2c(C#N)c[n-]c2c1, 88.7